Heats of reaction, calculated (gas phase, 298.15 K, from a machine-learned potential, ±0.5 kcal/mol)

{"reaction": "CSCNCS + OO (hydrogen peroxide) -> CS(=O)CNCS + O (water)", "type": "oxidation of the sulfur atom with hydrogen peroxide", "reaction_enthalpy_kcal_per_mol": -50.6, "delta_g_kcal_per_mol": -49.2}